Computed geometry and vibrations (gas phase, Å, at the energy minimum):

CC(=O)Oc1ccncc1O, C7H7NO3:

18
CC(=O)Oc1ccncc1O C7H7NO3
C -2.80 -0.72 -1.41
C -1.65 -0.75 -0.45
O -1.51 -1.55 0.44
O -0.77 0.23 -0.73
C 0.45 0.32 -0.07
C 1.56 0.54 -0.87
C 2.78 0.76 -0.27
N 2.96 0.76 1.06
C 1.88 0.54 1.81
C 0.60 0.31 1.31
O -0.41 0.16 2.20
H -3.22 0.29 -1.45
H -3.55 -1.43 -1.10
H -2.44 -0.96 -2.41
H 1.44 0.56 -1.94
H 3.67 0.93 -0.87
H 2.01 0.54 2.89
H -0.99 -0.54 1.86

Vibrational wavenumbers, cm⁻¹: 54, 79, 89, 152, 233, 298, 305, 332, 452, 470, 546, 568, 582, 614, 629, 680, 742, 785, 838, 877, 933, 954, 979, 1036, 1071, 1074, 1167, 1226, 1243, 1275, 1294, 1317, 1367, 1414, 1469, 1478, 1487, 1530, 1623, 1643, 1792, 3069, 3145, 3184, 3188, 3189, 3215, 3663
Zero-point energy: 84.8 kcal/mol
Entropy at 298.15 K (vibrations below 60 cm^-1 counted as 60): 407.7 J/(mol K)
Rotational constants (GHz): 2.469, 0.803, 0.643

CC(=O)O[C@@H]1C=CC2=CC=C[C@@H]21, C10H10O2:

22
CC(=O)O[C@@H]1C=CC2=CC=C[C@@H]21 C10H10O2
C 0.36 -2.51 -1.98
C 0.76 -1.10 -1.66
O 0.92 -0.22 -2.46
O 0.91 -0.94 -0.33
C 1.24 0.39 0.10
C 1.67 0.29 1.55
C 0.67 0.64 2.38
C -0.48 1.05 1.59
C -1.82 0.93 1.62
C -2.30 1.02 0.23
C -1.26 1.15 -0.63
C -0.01 1.29 0.18
H 1.10 -3.20 -1.57
H 0.29 -2.63 -3.06
H -0.60 -2.73 -1.51
H 2.00 0.78 -0.57
H 2.64 -0.08 1.84
H 0.70 0.58 3.46
H -2.45 0.71 2.47
H -3.34 0.98 -0.06
H -1.32 1.28 -1.69
H 0.34 2.32 0.10

Vibrational wavenumbers, cm⁻¹: 47, 67, 92, 103, 166, 228, 292, 329, 384, 460, 525, 567, 608, 637, 664, 706, 708, 761, 832, 848, 855, 872, 935, 942, 949, 959, 992, 1010, 1026, 1050, 1072, 1085, 1115, 1129, 1173, 1228, 1268, 1278, 1295, 1336, 1364, 1379, 1388, 1412, 1481, 1487, 1550, 1591, 1650, 1794, 3017, 3066, 3116, 3142, 3182, 3206, 3207, 3222, 3227, 3240
Zero-point energy: 110.5 kcal/mol
Entropy at 298.15 K (vibrations below 60 cm^-1 counted as 60): 423.8 J/(mol K)
Rotational constants (GHz): 1.579, 0.826, 0.662

OCc1cccs1, C5H6OS:

13
OCc1cccs1 C5H6OS
O -0.24 1.99 -1.78
C -0.73 0.68 -1.54
C -0.06 0.01 -0.39
C -0.64 -0.45 0.77
C 0.30 -1.04 1.67
C 1.57 -1.01 1.17
S 1.64 -0.28 -0.37
H -0.26 2.47 -0.95
H -1.81 0.69 -1.34
H -0.57 0.13 -2.46
H -1.70 -0.37 0.96
H 0.04 -1.45 2.63
H 2.47 -1.37 1.64

Vibrational wavenumbers, cm⁻¹: 45, 149, 262, 316, 384, 500, 571, 641, 680, 715, 764, 844, 871, 915, 968, 1057, 1067, 1099, 1188, 1219, 1273, 1351, 1399, 1425, 1482, 1513, 1579, 3027, 3104, 3208, 3226, 3254, 3832
Zero-point energy: 62.8 kcal/mol
Entropy at 298.15 K (vibrations below 60 cm^-1 counted as 60): 344.9 J/(mol K)
Rotational constants (GHz): 4.646, 1.742, 1.358

O=[N+]([O-])C1CCCCC1, C6H11NO2:

20
O=[N+]([O-])C1CCCCC1 C6H11NO2
O 1.04 2.33 -1.60
N 1.66 1.31 -1.32
O 2.81 1.08 -1.65
C 0.94 0.27 -0.51
C -0.28 -0.21 -1.28
C -1.03 -1.25 -0.45
C -1.41 -0.70 0.92
C -0.18 -0.20 1.66
C 0.57 0.85 0.84
H 1.67 -0.54 -0.41
H -0.92 0.65 -1.47
H 0.02 -0.62 -2.24
H -0.40 -2.14 -0.32
H -1.92 -1.58 -0.99
H -2.11 0.13 0.79
H -1.92 -1.46 1.50
H -0.46 0.23 2.63
H 0.49 -1.04 1.87
H -0.06 1.72 0.68
H 1.47 1.18 1.36

Vibrational wavenumbers, cm⁻¹: 26, 117, 206, 228, 290, 319, 379, 439, 506, 532, 727, 747, 806, 824, 863, 912, 915, 942, 951, 1040, 1056, 1074, 1099, 1125, 1182, 1222, 1271, 1293, 1302, 1326, 1345, 1374, 1385, 1388, 1392, 1393, 1417, 1492, 1494, 1498, 1503, 1516, 1608, 3025, 3028, 3033, 3050, 3051, 3087, 3088, 3090, 3095, 3102, 3117
Zero-point energy: 109.1 kcal/mol
Entropy at 298.15 K (vibrations below 60 cm^-1 counted as 60): 373.1 J/(mol K)
Rotational constants (GHz): 3.316, 1.084, 0.979

COC[C@@H](CB(O)O)OC(C)=O, C6H13BO5:

25
COC[C@@H](CB(O)O)OC(C)=O C6H13BO5
C -2.59 1.26 -0.92
O -1.34 0.62 -0.89
C -0.96 0.30 0.43
C 0.41 -0.34 0.43
C 0.57 -1.41 -0.64
B -0.41 -2.64 -0.51
O -0.98 -2.92 0.69
O -0.68 -3.47 -1.56
O 1.42 0.66 0.15
C 1.79 1.43 1.19
C 2.82 2.43 0.77
O 1.33 1.32 2.30
H -2.57 2.20 -0.36
H -2.82 1.48 -1.96
H -3.37 0.62 -0.50
H -0.95 1.20 1.06
H -1.68 -0.41 0.87
H 0.59 -0.75 1.42
H 1.59 -1.79 -0.58
H 0.47 -0.94 -1.62
H -1.53 -3.71 0.65
H -0.28 -3.20 -2.38
H 3.57 1.97 0.14
H 2.33 3.21 0.19
H 3.27 2.87 1.65

Vibrational wavenumbers, cm⁻¹: 26, 30, 51, 55, 80, 90, 98, 168, 196, 224, 235, 268, 326, 349, 415, 460, 470, 524, 538, 599, 626, 652, 663, 798, 857, 898, 925, 975, 1010, 1027, 1037, 1040, 1072, 1088, 1132, 1170, 1187, 1208, 1242, 1248, 1285, 1290, 1368, 1398, 1404, 1419, 1424, 1433, 1461, 1482, 1483, 1488, 1500, 1512, 1528, 1789, 2994, 3010, 3031, 3049, 3056, 3066, 3086, 3106, 3139, 3142, 3180, 3850, 3895
Zero-point energy: 128.6 kcal/mol
Entropy at 298.15 K (vibrations below 60 cm^-1 counted as 60): 506.5 J/(mol K)
Rotational constants (GHz): 1.206, 0.533, 0.442

COC/C=C/N(C)Cc1ccc(F)cc1, C12H16FNO:

31
COC/C=C/N(C)Cc1ccc(F)cc1 C12H16FNO
C 1.81 0.09 2.81
O 0.77 0.01 3.76
C -0.37 0.76 3.37
C -1.06 0.21 2.16
C -1.17 0.94 1.03
N -1.85 0.59 -0.12
C -2.38 -0.75 -0.19
C -1.27 1.09 -1.37
C -0.09 0.29 -1.85
C -0.21 -0.58 -2.93
C 0.86 -1.35 -3.36
C 2.06 -1.24 -2.69
F 3.11 -1.98 -3.09
C 2.23 -0.39 -1.61
C 1.14 0.38 -1.20
H 2.10 1.13 2.62
H 2.66 -0.44 3.22
H 1.53 -0.37 1.86
H -0.09 1.81 3.19
H -1.03 0.73 4.24
H -1.45 -0.79 2.23
H -0.74 1.93 1.00
H -3.05 -0.91 0.65
H -1.60 -1.52 -0.17
H -2.95 -0.86 -1.11
H -0.99 2.13 -1.20
H -2.05 1.07 -2.13
H -1.16 -0.66 -3.45
H 0.78 -2.03 -4.20
H 3.19 -0.33 -1.11
H 1.26 1.05 -0.36

Vibrational wavenumbers, cm⁻¹: 13, 43, 47, 73, 92, 135, 149, 179, 219, 237, 259, 283, 346, 362, 370, 402, 420, 423, 472, 483, 502, 581, 616, 646, 721, 776, 813, 830, 841, 862, 879, 938, 954, 969, 975, 978, 1000, 1034, 1095, 1110, 1114, 1147, 1156, 1178, 1186, 1204, 1214, 1227, 1248, 1266, 1309, 1319, 1320, 1332, 1367, 1379, 1403, 1412, 1450, 1459, 1473, 1486, 1493, 1495, 1498, 1520, 1521, 1552, 1644, 1658, 1706, 2979, 2983, 2991, 3045, 3052, 3086, 3088, 3096, 3129, 3135, 3139, 3176, 3185, 3186, 3213, 3216
Zero-point energy: 163.8 kcal/mol
Entropy at 298.15 K (vibrations below 60 cm^-1 counted as 60): 514.8 J/(mol K)
Rotational constants (GHz): 0.828, 0.347, 0.267